Distorted molecules: calculated positions (Å), relaxed positions (Å), forces (meV/Å, ±9) and work on the way back, half of force times distance (meV); atoms in the order of the SMILES, hydrogens last

CO/C(Cc1ccc([N+](=O)[O-])cc1)=N\CC(N)=O

C1: at (1.452, 2.001, 1.565); relaxed (1.391, 1.870, 1.581); force (1303, -26739, -8678); work (1642)
O2: at (1.054, 1.921, 0.215); relaxed (1.098, 1.921, 0.187); force (568, 1466, -1270); work (30)
C3: at (1.194, 0.792, -0.501); relaxed (1.199, 0.799, -0.563); force (-541, -1118, -1531); work (42)
C4: at (1.312, -0.534, 0.195); relaxed (1.429, -0.526, 0.110); force (5798, 184, -3549); work (491)
C5: at (0.156, -1.032, 0.849); relaxed (0.194, -1.041, 0.817); force (2345, -1645, 1189); work (33)
C6: at (0.415, -1.723, 2.075); relaxed (0.303, -1.674, 2.055); force (-6339, 848, -824); work (384)
C7: at (-0.818, -2.091, 2.709); relaxed (-0.820, -2.178, 2.699); force (4019, -2804, 3322); work (101)
C8: at (-1.996, -2.049, 2.056); relaxed (-2.051, -2.036, 2.082); force (-2751, 418, 1845); work (102)
N9: at (-3.271, -2.509, 2.830); relaxed (-3.245, -2.562, 2.756); force (-1535, 3201, -11889); work (335)
O10: at (-3.155, -3.057, 3.786); relaxed (-3.092, -3.089, 3.847); force (420, -3969, 8582); work (338)
O11: at (-4.315, -2.495, 2.036); relaxed (-4.318, -2.438, 2.184); force (1967, 327, 2628); work (201)
C12: at (-2.200, -1.436, 0.890); relaxed (-2.195, -1.412, 0.853); force (5445, 948, -2577); work (73)
C13: at (-0.985, -0.987, 0.142); relaxed (-1.062, -0.916, 0.224); force (-4893, -802, 3284); work (295)
N14: at (1.074, 0.749, -1.816); relaxed (1.044, 0.854, -1.820); force (87, 3943, 3236); work (199)
C15: at (0.846, 2.243, -2.250); relaxed (0.774, 2.161, -2.398); force (-2712, -3597, -3567); work (509)
C16: at (0.763, 2.093, -4.006); relaxed (0.617, 2.113, -3.906); force (1431, -941, 11910); work (482)
N17: at (0.652, 0.953, -4.419); relaxed (0.744, 0.889, -4.461); force (849, -10628, -5206); work (488)
O18: at (0.378, 3.015, -4.474); relaxed (0.388, 3.128, -4.537); force (-3089, 11502, -6660); work (844)
H19: at (0.677, 1.209, 2.014); relaxed (0.738, 1.172, 2.099); force (1714, 1913, 213); work (26)
H20: at (2.467, 1.501, 1.769); relaxed (2.434, 1.606, 1.750); force (-1259, 1064, -532); work (82)
H21: at (1.382, 2.714, 1.914); relaxed (1.214, 2.874, 1.950); force (-2346, 22236, 9759); work (2152)
H22: at (1.625, -1.156, -0.816); relaxed (1.715, -1.219, -0.678); force (-807, 873, 2715); work (124)
H23: at (2.288, -0.521, 0.819); relaxed (2.257, -0.469, 0.816); force (-1675, -182, -703); work (22)
H24: at (1.310, -1.789, 2.572); relaxed (1.273, -1.773, 2.523); force (1971, -23, 718); work (-54)
H25: at (-0.755, -2.679, 3.769); relaxed (-0.754, -2.669, 3.657); force (-362, 1659, -2641); work (156)
H26: at (-3.064, -1.244, 0.432); relaxed (-3.175, -1.324, 0.410); force (-3496, 255, -1228); work (197)
H27: at (-1.163, -0.407, -0.729); relaxed (-1.151, -0.428, -0.738); force (373, 165, -746); work (4)
H28: at (-0.224, 2.667, -1.928); relaxed (-0.142, 2.596, -1.992); force (2582, -964, -736); work (164)
H29: at (1.643, 2.901, -2.146); relaxed (1.572, 2.871, -2.179); force (1315, 1014, 968); work (-78)
H30: at (1.000, 0.141, -3.867); relaxed (0.956, 0.105, -3.872); force (-464, 1213, -684); work (-10)
H31: at (0.565, 0.833, -5.492); relaxed (0.670, 0.799, -5.457); force (80, 183, 2653); work (48)

Sum of the work: 9422 meV. Energy above the relaxed shape: 8819 meV

[N-]=[N+]=COC(F)(F)F

N1: at (0.590, 1.219, -2.573); relaxed (0.568, 1.174, -2.546); force (993, -299, -378); work (-9)
N2: at (0.154, 0.945, -1.565); relaxed (0.002, 0.978, -1.576); force (-3387, 2071, 1885); work (281)
C3: at (-0.685, 0.880, -0.496); relaxed (-0.610, 0.756, -0.455); force (6464, -7702, -3626); work (646)
O4: at (-0.623, -0.542, -0.130); relaxed (-0.663, -0.563, -0.032); force (544, 1398, 2755); work (109)
C5: at (0.276, -0.774, 1.013); relaxed (0.258, -0.874, 0.919); force (2158, -9479, -12638); work (1049)
F6: at (0.093, -0.128, 1.944); relaxed (0.112, -0.134, 2.014); force (-812, 5749, 8058); work (257)
F7: at (0.221, -2.169, 1.257); relaxed (0.087, -2.140, 1.234); force (-1136, 2365, 388); work (106)
F8: at (1.576, -0.800, 0.412); relaxed (1.502, -0.701, 0.482); force (-1462, 1769, 1665); work (200)
H9: at (-1.298, 1.501, -0.093); relaxed (-1.257, 1.502, -0.040); force (-3361, 4126, 1892); work (-17)

Sum of the work: 2622 meV. Energy above the relaxed shape: 2440 meV

N/C=C\OCc1ccc(N)cc1

N1: at (-0.851, -2.522, -2.022); relaxed (-0.826, -2.628, -2.038); force (-68, -4030, 1526); work (201)
C2: at (0.035, -1.692, -2.659); relaxed (0.054, -1.708, -2.614); force (-1759, -1126, 1671); work (30)
C3: at (-0.261, -0.432, -2.708); relaxed (-0.179, -0.397, -2.677); force (-136, 3269, 258); work (56)
O4: at (-1.365, 0.146, -2.049); relaxed (-1.332, 0.129, -2.144); force (1163, -523, -1886); work (113)
C5: at (-1.036, 1.457, -1.488); relaxed (-1.100, 1.307, -1.368); force (-8022, -8663, 8066); work (1390)
C6: at (-0.471, 1.039, -0.136); relaxed (-0.434, 1.003, -0.059); force (5631, 1072, 808); work (116)
C7: at (0.955, 1.243, 0.062); relaxed (0.930, 1.201, 0.127); force (-8158, -4536, 7544); work (442)
C8: at (1.530, 0.802, 1.337); relaxed (1.549, 0.872, 1.325); force (9904, 8815, -14073); work (487)
C9: at (0.942, 0.235, 2.156); relaxed (0.808, 0.329, 2.375); force (-11147, -8078, 17747); work (2310)
N10: at (1.447, -0.170, 3.508); relaxed (1.433, -0.061, 3.561); force (2857, 749, -1923); work (-30)
C11: at (-0.494, 0.160, 2.204); relaxed (-0.563, 0.124, 2.195); force (-1486, -1377, -1390); work (82)
C12: at (-1.098, 0.398, 0.991); relaxed (-1.169, 0.459, 0.995); force (-3907, 1662, -2342); work (185)
H13: at (-1.480, -2.175, -1.315); relaxed (-1.499, -2.178, -1.436); force (131, 675, -279); work (15)
H14: at (-0.458, -3.439, -1.647); relaxed (-0.361, -3.383, -1.561); force (-577, 1921, -993); work (-17)
H15: at (0.873, -2.179, -3.017); relaxed (0.926, -2.114, -3.104); force (1488, -275, -1083); work (78)
H16: at (0.399, 0.284, -3.128); relaxed (0.482, 0.291, -3.189); force (438, 454, -560); work (37)
H17: at (-0.551, 2.046, -2.006); relaxed (-0.495, 2.009, -1.949); force (4812, 5621, -5193); work (-117)
H18: at (-2.110, 1.690, -1.239); relaxed (-2.085, 1.742, -1.212); force (1146, 1133, -634); work (35)
H19: at (1.564, 1.569, -0.538); relaxed (1.522, 1.620, -0.678); force (5819, 3761, -6592); work (435)
H20: at (2.586, 1.048, 1.495); relaxed (2.613, 1.030, 1.449); force (-196, -224, -270); work (6)
H21: at (0.955, -0.149, 4.370); relaxed (0.824, -0.083, 4.362); force (-1719, 39, -190); work (115)
H22: at (2.264, 0.395, 3.752); relaxed (2.283, 0.438, 3.763); force (45, -423, -503); work (-11)
H23: at (-1.137, -0.205, 3.081); relaxed (-1.150, -0.296, 3.003); force (1477, 506, -1394); work (22)
H24: at (-2.259, 0.372, 0.692); relaxed (-2.233, 0.296, 0.872); force (2264, -425, 1686); work (197)

Sum of the work: 6176 meV. Energy above the relaxed shape: 5602 meV

C1C[C@@H]([C@H]2CO2)O1

C1: at (-0.919, -1.587, 0.632); relaxed (-1.024, -1.588, 0.561); force (-1121, 239, -5941); work (270)
C2: at (0.586, -1.086, 0.379); relaxed (0.428, -1.134, 0.384); force (-7134, 2313, -6494); work (492)
C3: at (-0.209, 0.170, 0.667); relaxed (-0.098, 0.244, 0.803); force (4439, 6013, 3944); work (737)
C4: at (-0.200, 1.427, -0.345); relaxed (-0.166, 1.291, -0.264); force (3988, -10451, 702); work (807)
C5: at (0.780, 1.509, -1.310); relaxed (0.928, 1.488, -1.211); force (7954, 1795, 192); work (579)
O6: at (-0.300, 0.791, -1.729); relaxed (-0.278, 0.830, -1.610); force (-606, 1160, -326); work (-3)
O7: at (-1.486, -0.270, 0.970); relaxed (-1.407, -0.296, 1.088); force (988, -2269, -529); work (37)
H8: at (-1.133, -2.425, 1.142); relaxed (-1.203, -2.381, 1.285); force (-352, -2189, 3571); work (219)
H9: at (-1.438, -1.993, -0.340); relaxed (-1.548, -1.803, -0.369); force (953, 1360, 981); work (63)
H10: at (1.092, -1.546, 1.031); relaxed (1.126, -1.569, 1.094); force (4655, -2355, 4944); work (262)
H11: at (0.935, -1.127, -0.700); relaxed (0.820, -1.201, -0.626); force (-474, -371, 1465); work (95)
H12: at (0.366, 0.583, 1.815); relaxed (0.349, 0.675, 1.703); force (-1671, -388, -2939); work (161)
H13: at (-0.877, 2.004, -0.115); relaxed (-0.810, 2.133, -0.034); force (-6487, 6314, 1724); work (260)
H14: at (1.280, 2.553, -1.549); relaxed (1.086, 2.463, -1.651); force (-2248, -1545, -890); work (333)
H15: at (1.864, 0.959, -1.105); relaxed (1.798, 0.844, -1.155); force (-2886, 373, -405); work (84)

Sum of the work: 4395 meV. Energy above the relaxed shape: 4554 meV

CP(C)c1ccc(-c2cccs2)o1

C1: at (-1.011, -2.528, -1.752); relaxed (-0.897, -2.552, -1.889); force (15812, 4206, -7477); work (1363)
P2: at (0.347, -3.097, -0.607); relaxed (0.365, -2.963, -0.617); force (-4604, 1154, 2729); work (22)
C3: at (1.611, -2.542, -1.530); relaxed (1.851, -2.297, -1.470); force (8027, 6594, 842); work (1796)
C4: at (-0.008, -1.511, 0.624); relaxed (0.065, -1.623, 0.551); force (998, -8546, -151); work (521)
C5: at (-0.223, -1.746, 1.933); relaxed (-0.141, -1.648, 1.898); force (-273, 5354, 2921); work (200)
C6: at (-0.328, -0.233, 2.496); relaxed (-0.331, -0.300, 2.320); force (4994, -6579, -21792); work (2131)
C7: at (-0.318, 0.523, 1.065); relaxed (-0.227, 0.466, 1.197); force (-1686, 5641, 15518); work (787)
C8: at (-0.304, 2.003, 0.902); relaxed (-0.318, 1.886, 0.955); force (-560, -5073, 3067); work (382)
C9: at (-0.190, 2.472, -0.287); relaxed (-0.190, 2.542, -0.245); force (1252, 5113, -3343); work (109)
C10: at (-0.214, 4.067, -0.105); relaxed (-0.339, 3.947, -0.115); force (673, -4062, -4505); work (224)
C11: at (-0.466, 4.270, 1.155); relaxed (-0.576, 4.332, 1.173); force (-1027, 7892, 847); work (309)
S12: at (-0.513, 3.108, 2.261); relaxed (-0.621, 2.991, 2.239); force (-244, -3484, 744); work (209)
O13: at (-0.116, -0.311, 0.268); relaxed (0.014, -0.319, 0.113); force (2106, -2418, -10865); work (989)
H14: at (-1.767, -2.821, -1.508); relaxed (-1.891, -2.745, -1.491); force (-15386, -5108, 5047); work (803)
H15: at (-0.805, -3.010, -2.768); relaxed (-0.743, -3.197, -2.753); force (-156, -214, 1222); work (24)
H16: at (-0.922, -1.514, -2.167); relaxed (-0.831, -1.511, -2.203); force (-274, 209, 1229); work (-34)
H17: at (2.679, -2.278, -0.819); relaxed (2.701, -2.316, -0.790); force (-2687, -1491, -747); work (-12)
H18: at (1.645, -1.384, -1.629); relaxed (1.695, -1.276, -1.819); force (-1088, -1473, -647); work (-45)
H19: at (2.269, -2.836, -2.308); relaxed (2.082, -2.935, -2.323); force (-637, -1442, -1281); work (141)
H20: at (-0.322, -2.599, 2.605); relaxed (-0.156, -2.535, 2.506); force (370, 109, -846); work (76)
H21: at (-0.598, -0.001, 3.259); relaxed (-0.520, 0.059, 3.317); force (-5454, 5203, 15872); work (404)
H22: at (0.067, 1.828, -1.164); relaxed (0.003, 2.026, -1.172); force (-492, 1036, 768); work (115)
H23: at (-0.035, 4.754, -0.961); relaxed (-0.271, 4.641, -0.938); force (-485, -418, 1143); work (94)
H24: at (-0.723, 5.369, 1.481); relaxed (-0.724, 5.327, 1.557); force (821, -2204, -298); work (35)

Sum of the work: 10640 meV. Energy above the relaxed shape: 10445 meV

CS(=O)(=O)/C=N\CCF

C1: at (-2.081, 0.229, 0.160); relaxed (-2.081, 0.229, 0.160); force (-6, 12, -51); work (0)
S2: at (-0.969, 1.579, 0.382); relaxed (-0.969, 1.579, 0.382); force (269, -115, -86); work (0)
O3: at (-0.411, 1.497, 1.701); relaxed (-0.411, 1.497, 1.701); force (-36, 22, -67); work (0)
O4: at (-1.616, 2.777, -0.063); relaxed (-1.616, 2.777, -0.063); force (76, -78, -3); work (0)
C5: at (0.327, 1.267, -0.849); relaxed (0.327, 1.267, -0.849); force (3625, -3110, 219); work (0)
N6: at (1.386, 0.374, -0.802); relaxed (1.289, 0.455, -0.806); force (-4947, 5242, -1697); work (456)
C7: at (1.512, -0.457, 0.304); relaxed (1.512, -0.457, 0.304); force (695, -1274, 1194); work (0)
C8: at (1.427, -1.872, -0.207); relaxed (1.427, -1.872, -0.207); force (96, -399, 229); work (0)
F9: at (0.105, -2.161, -0.537); relaxed (0.105, -2.161, -0.537); force (10, 45, 8); work (0)
H10: at (-2.454, 0.249, -0.861); relaxed (-2.454, 0.249, -0.861); force (13, -1, 23); work (0)
H11: at (-1.567, -0.704, 0.371); relaxed (-1.567, -0.704, 0.371); force (11, 1, -1); work (0)
H12: at (-2.892, 0.401, 0.864); relaxed (-2.892, 0.401, 0.864); force (-1, 4, 15); work (0)
H13: at (0.201, 1.920, -1.709); relaxed (0.201, 1.920, -1.709); force (231, -182, 6); work (0)
H14: at (0.839, -0.315, 1.148); relaxed (0.839, -0.315, 1.148); force (-99, 117, -76); work (0)
H15: at (2.533, -0.288, 0.648); relaxed (2.533, -0.288, 0.648); force (94, -257, 271); work (0)
H16: at (2.025, -2.004, -1.106); relaxed (2.025, -2.004, -1.106); force (-1, 24, 24); work (0)
H17: at (1.736, -2.577, 0.562); relaxed (1.736, -2.577, 0.562); force (-31, -52, -9); work (0)

Sum of the work: 456 meV. Energy above the relaxed shape: 505 meV